Isomers of C16H25N5S (calculated, gas phase, 298.15 K, machine-learned potential, ±0.3 kcal/mol):

isomer,ΔH relative to the lowest isomer listed (kcal/mol)
c1ncnc(S[C@H]2C[C@H]3CC[C@H]4CCCN[C@@H]4CC[C@@H]3N2)n1,0.0
c1ncnc(S[C@H]2C[C@H]3CC[C@H]4CCCN[C@H]4CC[C@@H]3N2)n1,1.5
c1ncnc(S[C@H]2C[C@@H]3CC[C@H]4CCCN[C@H]4CC[C@@H]3N2)n1,1.6
c1ncnc(S[C@H]2C[C@H]3CC[C@H]4CCCN[C@H]4CC[C@H]3N2)n1,5.2